Conformers (calculated, isolated molecules, atoms numbered as in the SMILES, hydrogens last, from a machine-learned potential, ±0.1 kcal/mol)

CC[C@H]1C[C@@H](O)CO1:

{"conformer": "1", "shape": "C1-C2-C3-C4 -177°; C4-C5-O6-H18 66°", "relative_energy_kcal_per_mol": 0.00}
{"conformer": "2", "shape": "C1-C2-C3-C4 -61°; C4-C5-O6-H18 63°", "relative_energy_kcal_per_mol": 0.23}
{"conformer": "3", "shape": "C1-C2-C3-C4 -177°; C4-C5-O6-H18 167°", "relative_energy_kcal_per_mol": 1.41}
{"conformer": "4", "shape": "C1-C2-C3-C4 73°; C4-C5-O6-H18 167°", "relative_energy_kcal_per_mol": 1.68}
{"conformer": "5", "shape": "C1-C2-C3-C4 -179°; C4-C5-O6-H18 57°", "relative_energy_kcal_per_mol": 2.25}

CS[C@H](NCC(C)(C)c1cnn[nH]1)c1conn1:

{"conformer": "1", "shape": "C1-S2-C3-N4 -62°; S2-C3-N4-C5 170°; C3-N4-C5-C6 175°; N4-C5-C6-C7 62°; C5-C6-C9-C10 157°; hydrogen bond N13-H···N18 2.14 Å", "relative_energy_kcal_per_mol": 0.00}
{"conformer": "2", "shape": "C1-S2-C3-N4 -66°; S2-C3-N4-C5 -177°; C3-N4-C5-C6 -102°; N4-C5-C6-C7 173°; C5-C6-C9-C10 90°", "relative_energy_kcal_per_mol": 0.11}
{"conformer": "3", "shape": "C1-S2-C3-N4 64°; S2-C3-N4-C5 167°; C3-N4-C5-C6 -171°; N4-C5-C6-C7 -56°; C5-C6-C9-C10 139°; hydrogen bond N13-H···N4 2.19 Å", "relative_energy_kcal_per_mol": 0.54}
{"conformer": "4", "shape": "C1-S2-C3-N4 -158°; S2-C3-N4-C5 89°; C3-N4-C5-C6 84°; N4-C5-C6-C7 178°; C5-C6-C9-C10 -89°; hydrogen bond N13-H···N18 2.24 Å", "relative_energy_kcal_per_mol": 0.76}
{"conformer": "5", "shape": "C1-S2-C3-N4 -59°; S2-C3-N4-C5 145°; C3-N4-C5-C6 77°; N4-C5-C6-C7 175°; C5-C6-C9-C10 -53°", "relative_energy_kcal_per_mol": 0.93}

COC(=O)CNS(C)(=O)=O:

{"conformer": "1", "shape": "C1-O2-C3-O4 -1°; O2-C3-C5-N6 177°; C3-C5-N6-S7 -95°; C5-N6-S7-C8 69°", "relative_energy_kcal_per_mol": 0.00}
{"conformer": "2", "shape": "C1-O2-C3-O4 1°; O2-C3-C5-N6 178°; C3-C5-N6-S7 -79°; C5-N6-S7-C8 110°", "relative_energy_kcal_per_mol": 0.51}
{"conformer": "3", "shape": "C1-O2-C3-O4 1°; O2-C3-C5-N6 -175°; C3-C5-N6-S7 -141°; C5-N6-S7-C8 -100°", "relative_energy_kcal_per_mol": 0.52}
{"conformer": "4", "shape": "C1-O2-C3-O4 -1°; O2-C3-C5-N6 -164°; C3-C5-N6-S7 84°; C5-N6-S7-C8 101°", "relative_energy_kcal_per_mol": 0.81}
{"conformer": "5", "shape": "C1-O2-C3-O4 5°; O2-C3-C5-N6 23°; C3-C5-N6-S7 70°; C5-N6-S7-C8 99°", "relative_energy_kcal_per_mol": 1.50}

C[C@H]1CC[C@H]2CCCS[C@H]21:

{"conformer": "1", "shape": "C4 on C5 axial; C2 on C10 equatorial", "relative_energy_kcal_per_mol": 0.00}
{"conformer": "2", "shape": "C4 on C5 equatorial; C2 on C10 axial", "relative_energy_kcal_per_mol": 2.14}
{"conformer": "3", "shape": "differs in other angles", "relative_energy_kcal_per_mol": 3.81}